Tautomers, calculated (gas phase, 298.15 K, from a machine-learned potential, ±1.9 kJ/mol)

tautomer A,tautomer B,ΔH (A to B) (kJ/mol),ΔG (A to B) (kJ/mol)
CCCOC(=O)C(O)CN,CCCOC(O)C(=O)CN,64,59
CCCOC(=O)C(O)CN,CCCOC(O)C(O)=CN,91,91
CCCOC(=O)C(O)CN,CCCOC(O)=C(O)CN,105,106
CCCOC(=O)C(O)CN,CCCOC(O)C(O)C=N,91,92